Computed vibrations (isolated molecules, harmonic)

C[Si](C)(C)[C@H]1C(=O)OC[C@@H]1C(F)F, C8H14F2O2Si

Harmonic vibrations (cm^-1): 27, 50, 72, 99, 116, 138, 145, 155, 175, 180, 186, 205, 219, 249, 256, 325, 417, 424, 546, 570, 590, 651, 683, 684, 706, 710, 736, 762, 786, 820, 866, 870, 882, 894, 935, 995, 1056, 1090, 1110, 1131, 1140, 1176, 1189, 1237, 1270, 1291, 1294, 1298, 1303, 1341, 1390, 1407, 1451, 1456, 1458, 1460, 1468, 1472, 1477, 1536, 1831, 3025, 3029, 3032, 3071, 3077, 3079, 3089, 3108, 3109, 3111, 3113, 3115, 3127, 3136
Zero-point energy: 5.807 eV
Entropy at 298.15 K (vibrations below 60 cm^-1 counted as 60): 521.3 J/(mol K)
Rotational constants (GHz): 0.919, 0.527, 0.436

C[Si](C)(C)[C@H]1C(=O)OC[C@H]1CO, C8H16O3Si

Harmonic vibrations (cm^-1): 59, 69, 99, 120, 138, 147, 157, 164, 174, 193, 200, 210, 224, 245, 257, 302, 354, 455, 500, 574, 639, 685, 696, 705, 716, 720, 740, 774, 801, 861, 865, 870, 880, 916, 978, 996, 1042, 1081, 1092, 1155, 1160, 1195, 1206, 1242, 1257, 1288, 1291, 1294, 1298, 1323, 1375, 1394, 1456, 1461, 1462, 1465, 1469, 1473, 1481, 1525, 1530, 1820, 3002, 3007, 3027, 3029, 3031, 3059, 3060, 3095, 3106, 3109, 3111, 3114, 3125, 3129, 3153, 3861
Zero-point energy: 6.344 eV
Entropy at 298.15 K (vibrations below 60 cm^-1 counted as 60): 508.6 J/(mol K)
Rotational constants (GHz): 1.046, 0.674, 0.505

C[Si](C)(C)[C@H]1C(=O)OC[C@H]1Cl, C7H13ClO2Si

Harmonic vibrations (cm^-1): 56, 65, 105, 127, 150, 154, 168, 172, 178, 189, 210, 224, 247, 332, 389, 484, 560, 637, 654, 688, 701, 707, 713, 726, 762, 777, 810, 868, 872, 878, 925, 958, 1004, 1078, 1100, 1140, 1185, 1232, 1245, 1286, 1289, 1290, 1296, 1306, 1398, 1456, 1463, 1465, 1468, 1472, 1482, 1515, 1836, 3002, 3028, 3028, 3035, 3046, 3106, 3108, 3114, 3122, 3124, 3138, 3141, 3153
Zero-point energy: 5.185 eV
Entropy at 298.15 K (vibrations below 60 cm^-1 counted as 60): 485.2 J/(mol K)
Rotational constants (GHz): 1.068, 0.751, 0.560

C[Si](C)(C)[C@H]1C(=O)OC[C@@H]1Oc1ccccc1, C13H18O3Si

Harmonic vibrations (cm^-1): 26, 38, 52, 62, 119, 126, 136, 151, 171, 179, 186, 199, 204, 208, 233, 251, 260, 323, 346, 420, 470, 515, 525, 586, 611, 625, 654, 680, 685, 702, 704, 710, 738, 760, 765, 782, 819, 833, 838, 866, 869, 883, 901, 911, 929, 979, 998, 1006, 1017, 1041, 1047, 1090, 1105, 1127, 1135, 1171, 1190, 1195, 1227, 1266, 1279, 1291, 1294, 1301, 1321, 1338, 1360, 1384, 1412, 1456, 1461, 1461, 1469, 1473, 1478, 1492, 1514, 1533, 1637, 1652, 1830, 3025, 3026, 3031, 3054, 3076, 3088, 3105, 3109, 3111, 3111, 3112, 3127, 3148, 3184, 3191, 3206, 3213, 3226
Zero-point energy: 7.763 eV
Entropy at 298.15 K (vibrations below 60 cm^-1 counted as 60): 568.6 J/(mol K)
Rotational constants (GHz): 0.683, 0.287, 0.242